Isomers, computed (gas phase, 298.15 K):

C11H16ClN3OS (±0.3 kcal/mol)

isomer,ΔH relative to the lowest isomer listed (kcal/mol)
CN[C@]1(C(C)=O)CSCc2c[nH]nc2C[C@@H]1Cl,0.0
CN[C@]1(C(C)=O)CSCc2c[nH]nc2C[C@H]1Cl,0.6

C12H14O3 (±0.2 kcal/mol)

isomer,ΔH relative to the lowest isomer listed (kcal/mol)
COC(=O)/C=C/[C@H](O)c1ccc(C)cc1,0.0
COC(=O)/C=C\[C@H](O)c1ccc(C)cc1,0.8

C6H10ClFN2OS (±0.2 kcal/mol)

isomer,ΔH relative to the lowest isomer listed (kcal/mol)
ON[C@]12C[C@H](F)[C@@]1(S)CN[C@@H]2Cl,0.0
ON[C@]12C[C@H](F)[C@@]1(S)CN[C@H]2Cl,3.8
ON[C@]12C[C@H](F)[C@]1(S)CN[C@@H]2Cl,37.1
ON[C@]12C[C@H](F)[C@]1(S)CN[C@H]2Cl,39.3

C8H10F5N3O2 (±0.3 kcal/mol)

isomer,ΔH relative to the lowest isomer listed (kcal/mol)
COC[C@H](O[C@@H](C(F)F)n1cncn1)C(F)(F)F,0.0
COC[C@H](O[C@H](C(F)F)n1cncn1)C(F)(F)F,1.8

C9H18BNO3 (±0.2 kcal/mol)

isomer,ΔH relative to the lowest isomer listed (kcal/mol)
NC[C@H]1OC[C@H](B(O)O)[C@H]2CCC[C@@H]21,0.0
NC[C@H]1OC[C@H](B(O)O)[C@H]2CCC[C@H]21,0.8
NC[C@H]1OC[C@H](B(O)O)[C@@H]2CCC[C@@H]21,1.0
NC[C@H]1OC[C@H](B(O)O)[C@@H]2CCC[C@H]21,3.9

C9H9NO (±0.2 kcal/mol)

isomer,ΔH relative to the lowest isomer listed (kcal/mol)
c1ccc2c(c1)[C@@H]1NCO[C@H]21,0.0
c1ccc2c(c1)[C@H]1NCO[C@H]21,45.5

C5H7BO3 (±0.19 kcal/mol)

isomer,ΔH relative to the lowest isomer listed (kcal/mol)
C#C/C=C/[C@H](O)B(O)O,0.0
C#C/C=C\[C@H](O)B(O)O,0.7

C9H10O2S (±0.5 kcal/mol)

isomer,ΔH relative to the lowest isomer listed (kcal/mol)
CCOC(=O)c1cccc(S)c1,0.0
CSCOC(=O)c1ccccc1,5.4